# Enthalpies of isomers of C18H31N3OSi, calculated (isolated molecules, 298.15 K, ±0.3 kcal/mol)

isomer: enthalpy above the lowest of these (kcal/mol)
CN[C@H]1c2cccc(NC[Si](C)(C)C)c2[C@@]2(CN)OCCC[C@@H]12: 0.0
CN[C@H]1c2cccc(NC[Si](C)(C)C)c2[C@]2(CN)OCCC[C@H]12: 0.7
CN[C@H]1c2cccc(NC[Si](C)(C)C)c2[C@]2(CN)OCCC[C@@H]12: 6.3
CN[C@H]1c2cccc(NC[Si](C)(C)C)c2[C@@]2(CN)OCCC[C@H]12: 6.5